Computed reaction enthalpies from bond strengths (gas phase, 298.15 K, bond dissociation enthalpies in kcal/mol, ±0.6 kcal/mol)

CSc1cccc2cc(C)[nH]c12 + hydrogen sulfide (S) → CSc1cccc2cc(S)[nH]c12 + methane (C); broken C-C in CSc1cccc2cc(C)[nH]c12 111.6, S-H in hydrogen sulfide (S) 90.9; formed C-S in CSc1cccc2cc(S)[nH]c12 94.7, C-H in methane (C) 104.7; ΔH 202.5 - 199.4 = 3.1 kcal/mol

CSc1cccc2cc(Cc3ccccc3)[nH]c12 + hydrogen sulfide (S) → methanethiol (CS) + Sc1cccc2cc(Cc3ccccc3)[nH]c12; broken C-S in CSc1cccc2cc(Cc3ccccc3)[nH]c12 63.1, S-H in hydrogen sulfide (S) 90.9; formed C-S in methanethiol (CS) 74.4, S-H in Sc1cccc2cc(Cc3ccccc3)[nH]c12 76.2; ΔH 154.0 - 150.6 = 3.4 kcal/mol

CSc1cccc2cc(S)[nH]c12 + hydrogen ([H][H]) → methane (C) + Sc1cc2cccc(S)c2[nH]1; broken C-S in CSc1cccc2cc(S)[nH]c12 63.4, H-H in hydrogen ([H][H]) 104.1; formed C-H in methane (C) 104.7, S-H in Sc1cc2cccc(S)c2[nH]1 76.5; ΔH 167.5 - 181.2 = -13.7 kcal/mol